# Acidities, calculated (gas phase, 298.15 K, ±2 kJ/mol)

## CS(=O)(=O)C1CCN(C=O)C1

| ion formed | atom | deprotonation enthalpy (kJ/mol) |
| --- | --- | --- |
| [CH2-]S(=O)(=O)C1CCN(C=O)C1 | C | 1492 |
| CS(=O)(=O)[C-]1CCN(C=O)C1 | C | 1494 |

## NC=CC=CC1CO1

| ion formed | atom | deprotonation enthalpy (kJ/mol) |
| --- | --- | --- |
| [NH-]C=CC=CC1CO1 | N | 1489 |